Calculated isomers (isolated molecules, 298.15 K):

**C4H6OSi (±0.7 kJ/mol)**

isomer	ΔH relative to the lowest isomer listed (kJ/mol)
C#C[C@H]1O[C@@H]1[SiH3]	0.0
C#C[C@H]1O[C@H]1[SiH3]	1.3

**C9H17NS (±0.9 kJ/mol)**

isomer	ΔH relative to the lowest isomer listed (kJ/mol)
C1CC[C@H]2CNCC[C@@H]2SC1	0.0
C1CC[C@H]2CNCC[C@H]2SC1	3.8

**C9H16O2 (±0.9 kJ/mol)**

isomer	ΔH relative to the lowest isomer listed (kJ/mol)
CC[C@H]1CCC[C@@H](C(C)=O)O1	0.0
CC[C@H]1CCC[C@H](C(C)=O)O1	5.5

**C8H10N2O (±0.9 kJ/mol)**

isomer	ΔH relative to the lowest isomer listed (kJ/mol)
C/N=N/COc1ccccc1	0.0
C/N=N\COc1ccccc1	36.1

**C13H15FO (±1 kJ/mol)**

isomer	ΔH relative to the lowest isomer listed (kJ/mol)
O=C1CC[C@H](Cc2ccccc2)C[C@H]1F	0.0
O=C1CC[C@H](Cc2ccccc2)C[C@@H]1F	1.9

**C11H21NO2S3 (±1.1 kJ/mol)**

isomer	ΔH relative to the lowest isomer listed (kJ/mol)
CS[C@H]1CC[C@@H]2CS[C@H](S(C)(=O)=O)C[C@H]2NC1	0.0
CS[C@H]1CC[C@H]2CS[C@@H](S(C)(=O)=O)C[C@H]2NC1	15.1
CS[C@H]1CC[C@H]2CS[C@H](S(C)(=O)=O)C[C@@H]2NC1	15.3
CS[C@H]1CC[C@H]2CS[C@H](S(C)(=O)=O)C[C@H]2NC1	18.5

**C16H25NOS (±3 kJ/mol)**

isomer	ΔH relative to the lowest isomer listed (kJ/mol)
O=C(N[C@H]1CC[C@@H]2CCS[C@H]21)[C@@]12CCC[C@@H]1CCC2	0.0
COc1c(N)cccc1C[C@H](C)CC1CCSCC1	64.4
CCO[C@H]1S[C@H](CN)CC[C@H]1CCc1ccccc1	70.0
CN(CSC1CCCCC1)c1ccccc1CCO	86.8
CC[C@H](C)[C@H]1CCSc2c(CN)ccc(OC)c2C1	92.6
c1csc(CC[C@H]2C[C@@H]3CCCN[C@H]3CCCO2)c1	119.1
CC(=O)[C@H]1CCS[C@@H](C#C[C@H]2CCN(C(C)C)C2)C1	237.6
C#CC[C@]12C[C@@H](C(C)C)SC[C@H]3OCC[C@]31CCN2	270.3

**C12H12Br2F3NO2 (±1.3 kJ/mol)**

isomer	ΔH relative to the lowest isomer listed (kJ/mol)
CC(C)(C)c1c(OC(F)(F)F)cc(Br)c(/C=N\O)c1Br	0.0
CC(C)(C)c1c(OC(F)(F)F)cc(Br)c(/C=N/O)c1Br	1.4